## Geometry and vibrations, computed (gas phase, Å, at the energy minimum)

### O=C(COc1ccccc1)O/N=C\c1ccco1, C13H11NO4

Vibrational wavenumbers, cm⁻¹: 17, 28, 43, 64, 65, 86, 149, 166, 205, 236, 275, 279, 315, 378, 419, 510, 519, 532, 559, 594, 601, 608, 627, 675, 681, 704, 765, 769, 777, 802, 834, 854, 901, 902, 906, 924, 934, 954, 980, 998, 999, 1015, 1040, 1048, 1050, 1104, 1114, 1117, 1171, 1176, 1199, 1220, 1234, 1274, 1284, 1298, 1338, 1343, 1362, 1389, 1423, 1484, 1494, 1517, 1534, 1609, 1640, 1652, 1677, 1840, 3066, 3125, 3185, 3192, 3192, 3201, 3207, 3215, 3265, 3289, 3296
Zero-point energy: 577.3 kJ/mol
Entropy at 298.15 K (vibrations below 60 cm^-1 counted as 60): 523.8 J/(mol K)
Rotational constants (GHz): 0.509, 0.366, 0.254

29
O=C(COc1ccccc1)O/N=C\c1ccco1
O 2.378 -0.247 3.006
C 1.368 -0.409 2.392
C 0.008 0.059 2.889
O -0.999 0.143 1.913
C -0.916 1.172 1.014
C -1.978 1.263 0.116
C -1.986 2.263 -0.843
C -0.939 3.180 -0.915
C 0.113 3.081 -0.017
C 0.137 2.079 0.953
O 1.235 -1.048 1.205
N 2.472 -1.524 0.702
C 2.276 -2.040 -0.456
C 1.059 -2.163 -1.218
C -0.257 -1.834 -1.045
C -0.928 -2.243 -2.232
C 0.021 -2.788 -3.037
O 1.234 -2.751 -2.444
H 0.160 1.008 3.405
H -0.337 -0.675 3.615
H -2.783 0.546 0.190
H -2.812 2.327 -1.537
H -0.946 3.959 -1.662
H 0.933 3.784 -0.062
H 0.975 2.023 1.632
H 3.177 -2.433 -0.911
H -0.679 -1.363 -0.178
H -1.974 -2.143 -2.458
H -0.010 -3.226 -4.017

### O=C(CS)O/N=C/F, C3H4FNO2S

Vibrational wavenumbers, cm⁻¹: 47, 91, 116, 164, 193, 246, 362, 391, 459, 518, 615, 705, 772, 822, 873, 933, 1019, 1039, 1162, 1233, 1262, 1302, 1354, 1462, 1710, 1836, 2705, 3118, 3187, 3212
Zero-point energy: 196.8 kJ/mol
Entropy at 298.15 K (vibrations below 60 cm^-1 counted as 60): 389.7 J/(mol K)
Rotational constants (GHz): 2.441, 1.044, 0.779

12
O=C(CS)O/N=C/F
O 1.248 1.029 -1.781
C 0.527 0.670 -0.898
C 0.294 1.435 0.374
S 1.289 0.733 1.721
O -0.092 -0.546 -1.055
N -0.951 -0.883 0.008
C -1.353 -2.065 -0.177
F -2.189 -2.573 0.706
H -0.737 1.375 0.702
H 0.577 2.466 0.193
H 2.472 1.080 1.201
H -1.085 -2.721 -0.994

### O=C(CS)O/N=C/[SiH3], C3H7NO2SSi

Vibrational wavenumbers, cm⁻¹: 43, 73, 84, 122, 133, 186, 228, 256, 309, 371, 493, 556, 642, 653, 666, 770, 788, 827, 886, 922, 942, 964, 967, 977, 1030, 1166, 1261, 1290, 1336, 1459, 1624, 1825, 2268, 2272, 2296, 2704, 3096, 3116, 3186
Zero-point energy: 255.9 kJ/mol
Entropy at 298.15 K (vibrations below 60 cm^-1 counted as 60): 425.2 J/(mol K)
Rotational constants (GHz): 2.227, 0.726, 0.578

15
O=C(CS)O/N=C/[SiH3]
O 0.793 -1.331 -2.847
C 0.705 -0.963 -1.711
C 1.354 -1.666 -0.550
S 0.139 -2.668 0.352
O -0.065 0.140 -1.461
N -0.068 0.545 -0.101
C -0.889 1.509 0.062
Si -1.048 2.205 1.794
H 1.753 -0.965 0.175
H 2.142 -2.295 -0.947
H -0.077 -3.539 -0.639
H -1.457 1.872 -0.794
H -2.438 2.024 2.246
H -0.736 3.644 1.751
H -0.110 1.489 2.670

### O=C(CS)O/N=C\[SiH3], C3H7NO2SSi

Vibrational wavenumbers, cm⁻¹: 34, 93, 111, 114, 164, 180, 252, 281, 370, 444, 521, 561, 631, 654, 668, 744, 780, 830, 893, 896, 928, 954, 968, 970, 1018, 1157, 1266, 1279, 1319, 1457, 1627, 1836, 2270, 2286, 2293, 2716, 3109, 3149, 3178
Zero-point energy: 257.2 kJ/mol
Entropy at 298.15 K (vibrations below 60 cm^-1 counted as 60): 415.3 J/(mol K)
Rotational constants (GHz): 2.577, 0.743, 0.624

15
O=C(CS)O/N=C\[SiH3]
O -2.436 -1.182 0.408
C -1.258 -1.173 0.211
C -0.432 -2.388 -0.109
S -0.066 -2.498 -1.882
O -0.622 0.044 0.264
N 0.783 -0.011 0.073
C 1.252 1.176 0.158
Si 0.210 2.718 0.479
H -1.048 -3.251 0.125
H 0.490 -2.418 0.461
H 0.876 -1.549 -1.882
H 2.328 1.202 0.021
H -0.462 2.592 1.781
H -0.763 2.886 -0.610
H 1.149 3.853 0.501

### O=C(CS)O/N=C\c1ccc([N+](=O)[O-])cc1, C9H8N2O4S

Vibrational wavenumbers, cm⁻¹: 18, 22, 52, 67, 80, 109, 139, 170, 186, 241, 258, 273, 311, 375, 416, 440, 483, 526, 542, 579, 605, 639, 653, 698, 721, 767, 769, 808, 831, 850, 871, 876, 924, 938, 984, 990, 1009, 1021, 1034, 1131, 1134, 1158, 1210, 1213, 1274, 1285, 1330, 1347, 1382, 1385, 1442, 1457, 1532, 1587, 1646, 1649, 1674, 1839, 2716, 3111, 3163, 3179, 3190, 3235, 3239, 3269
Zero-point energy: 436.9 kJ/mol
Entropy at 298.15 K (vibrations below 60 cm^-1 counted as 60): 518.5 J/(mol K)
Rotational constants (GHz): 1.369, 0.170, 0.158

24
O=C(CS)O/N=C\c1ccc([N+](=O)[O-])cc1
O -2.959 1.352 2.414
C -2.242 0.408 2.554
C -2.347 -0.600 3.665
S -3.155 -2.124 3.101
O -1.261 0.229 1.602
N -0.414 -0.858 1.853
C 0.469 -1.006 0.935
C 0.758 -0.285 -0.310
C 0.038 0.808 -0.813
C 0.411 1.392 -2.017
C 1.496 0.879 -2.707
N 1.882 1.497 -3.985
O 2.836 1.016 -4.577
O 1.224 2.450 -4.372
C 2.231 -0.198 -2.240
C 1.852 -0.773 -1.039
H -1.382 -0.831 4.101
H -3.005 -0.167 4.412
H -2.095 -2.595 2.437
H 1.119 -1.847 1.149
H -0.806 1.201 -0.275
H -0.131 2.231 -2.421
H 3.070 -0.565 -2.810
H 2.411 -1.616 -0.657